Calculated bond strengths (isolated molecules, 298.15 K, ±0.6 kcal/mol)

NCc1cccc(NCBr)c1

| bond | radicals formed | bond dissociation enthalpy (kcal/mol) |
| --- | --- | --- |
| C-Br | [CH2]Nc1cccc(CN)c1 + bromine atom, [Br] | 65.5 |
| C-N | amino radical, [NH2] + [CH2]c1cccc(NCBr)c1 | 73.4 |
| C-N | [NH]c1cccc(CN)c1 + [CH2]Br | 76.4 |
| C-H | N[CH]c1cccc(NCBr)c1 + hydrogen atom, [H] | 80.3 |
| N-H | NCc1cccc([N]CBr)c1 + hydrogen atom, [H] | 91.5 |
| C-C | [CH2]N + BrCNc1c[c]ccc1 | 95.6 |
| C-H | NCc1cccc(N[CH]Br)c1 + hydrogen atom, [H] | 96.3 |
| N-H | [NH]Cc1cccc(NCBr)c1 + hydrogen atom, [H] | 100.7 |
| C-N | NCc1c[c]ccc1 + [NH]CBr | 103.9 |
| C-H | NCc1[c]c(NCBr)ccc1 + hydrogen atom, [H] | 112.5 |
| C-H | NCc1c[c]cc(NCBr)c1 + hydrogen atom, [H] | 112.6 |
| C-H | NCc1[c]ccc(NCBr)c1 + hydrogen atom, [H] | 113.6 |
| C-H | NCc1cc[c]c(NCBr)c1 + hydrogen atom, [H] | 113.6 |

NCc1cccc(NCC(N)=O)c1

| bond | radicals formed | bond dissociation enthalpy (kcal/mol) |
| --- | --- | --- |
| C-N | [NH]c1cccc(CN)c1 + [CH2]C(N)=O | 71.5 |
| C-N | amino radical, [NH2] + [CH2]c1cccc(NCC(N)=O)c1 | 73.3 |
| C-C | [CH2]Nc1cccc(CN)c1 + N[C]=O | 80.1 |
| C-H | N[CH]c1cccc(NCC(N)=O)c1 + hydrogen atom, [H] | 80.7 |
| C-H | NCc1cccc(N[CH]C(N)=O)c1 + hydrogen atom, [H] | 85.8 |
| N-H | NCc1cccc([N]CC(N)=O)c1 + hydrogen atom, [H] | 87.2 |
| C-C | [CH2]N + NC(=O)CNc1c[c]ccc1 | 95.4 |
| N-H | [NH]Cc1cccc(NCC(N)=O)c1 + hydrogen atom, [H] | 99.8 |
| C-N | NCc1c[c]ccc1 + [NH]CC(N)=O | 100.4 |
| C-N | NCc1cccc(NC[C]=O)c1 + amino radical, [NH2] | 101.7 |
| C-H | NCc1c[c]cc(NCC(N)=O)c1 + hydrogen atom, [H] | 112.6 |
| C-H | NCc1[c]c(NCC(N)=O)ccc1 + hydrogen atom, [H] | 113.3 |
| C-H | NCc1cc[c]c(NCC(N)=O)c1 + hydrogen atom, [H] | 113.5 |
| C-H | NCc1[c]ccc(NCC(N)=O)c1 + hydrogen atom, [H] | 113.6 |
| N-H | [NH]C(=O)CNc1cccc(CN)c1 + hydrogen atom, [H] | 114.4 |

NCc1cccc(NCC2CC2)c1

| bond | radicals formed | bond dissociation enthalpy (kcal/mol) |
| --- | --- | --- |
| C-N | [NH]c1cccc(CN)c1 + [CH2]C1CC1 | 70.6 |
| C-N | amino radical, [NH2] + [CH2]c1cccc(NCC2CC2)c1 | 73.1 |
| C-H | N[CH]c1cccc(NCC2CC2)c1 + hydrogen atom, [H] | 80.7 |
| N-H | NCc1cccc([N]CC2CC2)c1 + hydrogen atom, [H] | 88.4 |
| C-C | [CH2]Nc1cccc(CN)c1 + [CH]1CC1 | 90.2 |
| C-H | NCc1cccc(N[CH]C2CC2)c1 + hydrogen atom, [H] | 90.3 |
| C-C | [CH2]N + [c]1cccc(NCC2CC2)c1 | 94.9 |
| N-H | [NH]Cc1cccc(NCC2CC2)c1 + hydrogen atom, [H] | 100.1 |
| C-N | NCc1c[c]ccc1 + [NH]CC1CC1 | 100.8 |
| C-H | NCc1cccc(NC[C]2CC2)c1 + hydrogen atom, [H] | 107.3 |
| C-H | NCc1cccc(NCC2[CH]C2)c1 + hydrogen atom, [H] | 109.2 |
| C-H | NCc1c[c]cc(NCC2CC2)c1 + hydrogen atom, [H] | 112.2 |
| C-H | NCc1[c]c(NCC2CC2)ccc1 + hydrogen atom, [H] | 112.3 |
| C-H | NCc1cc[c]c(NCC2CC2)c1 + hydrogen atom, [H] | 113.1 |
| C-H | NCc1[c]ccc(NCC2CC2)c1 + hydrogen atom, [H] | 113.4 |

NCc1cccc(NCC=O)c1

| bond | radicals formed | bond dissociation enthalpy (kcal/mol) |
| --- | --- | --- |
| C-N | [NH]c1cccc(CN)c1 + [CH2]C=O | 66.6 |
| C-N | amino radical, [NH2] + [CH2]c1cccc(NCC=O)c1 | 73.4 |
| C-H | NCc1cccc(N[CH]C=O)c1 + hydrogen atom, [H] | 73.7 |
| C-C | [CH2]Nc1cccc(CN)c1 + formyl radical, [CH]=O | 75.2 |
| C-H | N[CH]c1cccc(NCC=O)c1 + hydrogen atom, [H] | 80.6 |
| N-H | NCc1cccc([N]CC=O)c1 + hydrogen atom, [H] | 90.7 |
| C-H | NCc1cccc(NC[C]=O)c1 + hydrogen atom, [H] | 91.2 |
| C-C | [CH2]N + O=CCNc1c[c]ccc1 | 95.3 |
| N-H | [NH]Cc1cccc(NCC=O)c1 + hydrogen atom, [H] | 99.8 |
| C-N | NCc1c[c]ccc1 + [NH]CC=O | 101.5 |
| C-H | NCc1c[c]cc(NCC=O)c1 + hydrogen atom, [H] | 112.4 |
| C-H | NCc1[c]c(NCC=O)ccc1 + hydrogen atom, [H] | 112.8 |
| C-H | NCc1cc[c]c(NCC=O)c1 + hydrogen atom, [H] | 113.1 |
| C-H | NCc1[c]ccc(NCC=O)c1 + hydrogen atom, [H] | 113.6 |